Bond lengths and angles (computed, gas phase, atoms numbered as in the SMILES, hydrogens last)

C[Si](C)(C)[C@H]1CC[C@H](C#N)C1=O

bond: length (Å)
C1-Si2: 1.866
Si2-C3: 1.859
Si2-C4: 1.868
Si2-C5: 1.898
C5-C6: 1.539
C6-C7: 1.534
C7-C8: 1.530
C8-C9: 1.454
C9#N10: 1.156
C8-C11: 1.544
C11=O12: 1.203
C11-C5: 1.510

angle: value (degrees)
C1-Si2-C3: 111.3
C1-Si2-C4: 110.4
C1-Si2-C5: 107.5
C3-Si2-C4: 110.8
C3-Si2-C5: 109.3
C4-Si2-C5: 107.5
Si2-C5-C6: 115.2
Si2-C5-C11: 111.1
C6-C5-C11: 105.3
C5-C6-C7: 105.2
C6-C7-C8: 102.7
C7-C8-C9: 115.5
C7-C8-C11: 103.1
C9-C8-C11: 113.3

C[Si](C)(C)[C@H]1CC[C@@H](C#N)C1=O

bond: length (Å)
C1-Si2: 1.859
Si2-C3: 1.866
Si2-C4: 1.867
Si2-C5: 1.911
C5-C6: 1.537
C6-C7: 1.535
C7-C8: 1.531
C8-C9: 1.455
C9#N10: 1.156
C8-C11: 1.548
C11=O12: 1.204
C11-C5: 1.502

angle: value (degrees)
C1-Si2-C3: 110.7
C1-Si2-C4: 110.5
C1-Si2-C5: 107.9
C3-Si2-C4: 110.2
C3-Si2-C5: 107.0
C4-Si2-C5: 110.4
Si2-C5-C6: 115.2
Si2-C5-C11: 109.7
C6-C5-C11: 105.2
C5-C6-C7: 104.6
C6-C7-C8: 103.7
C7-C8-C9: 114.8
C7-C8-C11: 104.6
C9-C8-C11: 112.5

C[Si](C)(C)[C@H]1CC[C@H](CC#N)C1=O

bond: length (Å)
C1-Si2: 1.860
Si2-C3: 1.867
Si2-C4: 1.868
Si2-C5: 1.896
C5-C6: 1.541
C6-C7: 1.536
C7-C8: 1.525
C8-C9: 1.521
C9-C10: 1.462
C10#N11: 1.156
C8-C12: 1.526
C12=O13: 1.210
C12-C5: 1.510

angle: value (degrees)
C1-Si2-C3: 111.0
C1-Si2-C4: 110.7
C1-Si2-C5: 109.2
C3-Si2-C4: 110.3
C3-Si2-C5: 107.9
C4-Si2-C5: 107.7
Si2-C5-C6: 115.2
Si2-C5-C12: 111.1
C6-C5-C12: 104.7
C5-C6-C7: 105.1
C6-C7-C8: 103.1
C7-C8-C9: 117.2
C7-C8-C12: 102.7
C9-C8-C12: 111.5

C[Si](C)(C)[C@H]1CC[C@@H](CC#N)C1=O

bond: length (Å)
C1-Si2: 1.863
Si2-C3: 1.863
Si2-C4: 1.869
Si2-C5: 1.896
C5-C6: 1.537
C6-C7: 1.541
C7-C8: 1.532
C8-C9: 1.533
C9-C10: 1.464
C10#N11: 1.156
C8-C12: 1.536
C12=O13: 1.210
C12-C5: 1.511

angle: value (degrees)
C1-Si2-C3: 110.7
C1-Si2-C4: 110.5
C1-Si2-C5: 109.0
C3-Si2-C4: 110.3
C3-Si2-C5: 109.2
C4-Si2-C5: 107.0
Si2-C5-C6: 116.4
Si2-C5-C12: 113.6
C6-C5-C12: 103.9
C5-C6-C7: 105.3
C6-C7-C8: 105.5
C7-C8-C9: 115.7
C7-C8-C12: 104.8
C9-C8-C12: 110.4

C[Si](C)(C)[C@H]1CC[C@H](F)C1=O

bond: length (Å)
C1-Si2: 1.867
Si2-C3: 1.860
Si2-C4: 1.868
Si2-C5: 1.895
C5-C6: 1.545
C6-C7: 1.537
C7-C8: 1.514
C8-F9: 1.370
C8-C10: 1.530
C10=O11: 1.205
C10-C5: 1.510

angle: value (degrees)
C1-Si2-C3: 111.2
C1-Si2-C4: 110.3
C1-Si2-C5: 107.7
C3-Si2-C4: 110.6
C3-Si2-C5: 109.1
C4-Si2-C5: 107.9
Si2-C5-C6: 115.1
Si2-C5-C10: 111.3
C6-C5-C10: 104.7
C5-C6-C7: 105.3
C6-C7-C8: 102.2
C7-C8-F9: 114.3
C7-C8-C10: 103.1
F9-C8-C10: 111.9

C[Si](C)(C)[C@H]1CC[C@H](O)C1=O

bond: length (Å)
C1-Si2: 1.868
Si2-C3: 1.860
Si2-C4: 1.866
Si2-C5: 1.895
C5-C6: 1.547
C6-C7: 1.539
C7-C8: 1.520
C8-O9: 1.398
C8-C10: 1.520
C10=O11: 1.212
C10-C5: 1.502

angle: value (degrees)
C1-Si2-C3: 110.4
C1-Si2-C4: 110.3
C1-Si2-C5: 108.2
C3-Si2-C4: 111.3
C3-Si2-C5: 108.7
C4-Si2-C5: 107.8
Si2-C5-C6: 115.3
Si2-C5-C10: 111.5
C6-C5-C10: 104.0
C5-C6-C7: 105.3
C6-C7-C8: 102.3
C7-C8-O9: 115.9
C7-C8-C10: 101.8
O9-C8-C10: 112.0